Isomers (calculated, isolated molecules, 298.15 K):

C9H11NOS (±2 kJ/mol)

isomer	relative enthalpy (kJ/mol)
NC(=O)[C@H]1CC[C@@H]1c1cccs1	10.6
Nc1ccc(C[C@H](S)C=O)cc1	0.0

C9H8N2O2 (±1 kJ/mol)

isomer	relative enthalpy (kJ/mol)
C=C/C=N/c1ccc([N+](=O)[O-])cc1	0.0
C=C/C=N\c1ccc([N+](=O)[O-])cc1	9.6

C4H4BrF3O2 (±1.9 kJ/mol)

isomer	relative enthalpy (kJ/mol)
O=C(O)C[C@H](Br)C(F)(F)F	0.0
O=C(CBr)OCC(F)(F)F	57.1
O=C(O)[C@H](Br)CC(F)(F)F	2.0

C4H6OS (±0.7 kJ/mol)

isomer	relative enthalpy (kJ/mol)
O=C[C@H]1C[C@H]1S	7.1
O=C[C@H]1C[C@@H]1S	0.0

C8H11N (±1.7 kJ/mol)

isomer	relative enthalpy (kJ/mol)
C#CCC#CCN(C)C	118.4
CC#CC#CCN(C)C	74.7
C#CC(=C)/C=C/N(C)C	13.3
C#CCC(=C)/C=C/CN	0.0

C9H11N (±0.8 kJ/mol)

isomer	relative enthalpy (kJ/mol)
C/C=C/C=C\C=C\CC#N	5.2
C/C=C/C=C/C=C\CC#N	8.1
C/C=C/C=C/C=C/CC#N	0.0
C/C=C/C=C\C=C/CC#N	15.0

C11H13F2N3O4 (±1.3 kJ/mol)

isomer	relative enthalpy (kJ/mol)
NC(=O)[C@]12CCCCN[C@]1(OC(F)(F)c1ncco1)O2	82.5
NC(=O)[C@]12CCCCN[C@@]1(OC(F)(F)c1ncco1)O2	0.0

C8H16N2S (±0.9 kJ/mol)

isomer	relative enthalpy (kJ/mol)
NC[C@H]1C[C@@H]2CSCN[C@H]2C1	2.9
NC[C@H]1C[C@H]2CSCN[C@H]2C1	0.0
NC[C@H]1C[C@@H]2CSCN[C@@H]2C1	5.3
NC[C@H]1C[C@H]2CSCN[C@@H]2C1	3.8